Proton affinities of OCC1CCN(C2CC2)CC1, calculated (gas phase, 298.15 K, ±0.5 kcal/mol)

ion formed: atom, proton affinity (kcal/mol)
OCC1CC[NH+](C2CC2)CC1: N, 233.8